Heats of reaction (computed, isolated molecules, 298.15 K, machine-learned potential, ±0.03 eV):

reaction: type, ΔH (eV), ΔG (eV), log10 K
OCc1cc(Cc2ccccc2)ccn1 + O[N+](=O)[O-] (nitric acid) → O=[N+]([O-])c1cnc(CO)cc1Cc1ccccc1 + O (water): nitration of the aromatic ring with nitric acid, -1.148, -1.084, 18.3
OCc1cc(Cc2ccccc2)ccn1 + ClCl (chlorine) → OC(Cl)c1cc(Cc2ccccc2)ccn1 + Cl (hydrogen chloride): chlorination of a saturated carbon, -1.462, -1.416, 23.9
OCc1cc(Cc2ccccc2)ccn1 + C (methane) → CO (methanol) + Cc1cc(Cc2ccccc2)ccn1: exchange of groups with methane, 0.303, 0.178, -3.0
OCc1cc(Cc2ccccc2)ccn1 → O=Cc1cc(Cc2ccccc2)ccn1 + [H][H] (hydrogen): loss of hydrogen from the alcohol, 0.757, 0.383, -6.5
CC(=O)NCSCCN + ClCl (chlorine) → CC(=O)NCSCC(N)Cl + Cl (hydrogen chloride): chlorination of a saturated carbon, -1.523, -1.481, 25.0
CC(=O)NCSCCN + O (water) → CC(=O)O (acetic acid) + NCCSCN: hydrolysis of the C(=O)-N bond, 0.280, 0.203, -3.4
CC(=O)NCSCCN + OO (hydrogen peroxide) → CC(=O)NCS(=O)CCN + O (water): oxidation of the sulfur atom with hydrogen peroxide, -2.242, -2.176, 36.8
CC(=O)NCSCCN + ClCl (chlorine) → CC(=O)NCSC(Cl)CN + Cl (hydrogen chloride): chlorination of a saturated carbon, -1.237, -1.226, 20.7
COP(=O)(OC)c1ccc(SC)o1 + ClCl (chlorine) → COP(=O)(OC)c1cc(Cl)c(SC)o1 + Cl (hydrogen chloride): chlorination of the aromatic ring, -1.110, -1.080, 18.2
COP(=O)(OC)c1ccc(SC)o1 + ClCl (chlorine) → COP(=O)(OC)c1oc(SC)cc1Cl + Cl (hydrogen chloride): chlorination of the aromatic ring, -1.045, -1.011, 17.1
COP(=O)(OC)c1ccc(SC)o1 + O[N+](=O)[O-] (nitric acid) → COP(=O)(OC)c1cc([N+](=O)[O-])c(SC)o1 + O (water): nitration of the aromatic ring with nitric acid, -1.126, -1.029, 17.4
COP(=O)(OC)c1ccc(SC)o1 + O[N+](=O)[O-] (nitric acid) → COP(=O)(OC)c1oc(SC)cc1[N+](=O)[O-] + O (water): nitration of the aromatic ring with nitric acid, -0.984, -0.892, 15.1
Cc1cccc(C(=O)NCCO)c1 + ClCl (chlorine) → O=C(NCCO)c1cccc(CCl)c1 + Cl (hydrogen chloride): chlorination of a saturated carbon, -1.157, -1.107, 18.7
Cc1cccc(C(=O)NCCO)c1 + ClCl (chlorine) → Cc1cccc(C(=O)NCC(O)Cl)c1 + Cl (hydrogen chloride): chlorination of a saturated carbon, -1.553, -1.496, 25.3
Cc1cccc(C(=O)NCCO)c1 + C (methane) → Cc1cccc(C)c1 + O=CNCCO: exchange of groups with methane, 0.389, 0.251, -4.2
Cc1cccc(C(=O)NCCO)c1 → C=CNC(=O)c1cccc(C)c1 + O (water): loss of water, 0.311, -0.189, 3.2
NC(=O)C1(O)CCC1F → NC(=O)C1=CCC1F + O (water): loss of water, 0.781, 0.266, -4.5
NC(=O)C1(O)CCC1F + C (methane) → CC1(O)CCC1F + NC=O (formamide): exchange of groups with methane, 0.367, 0.264, -4.5
NC(=O)C1(O)CCC1F + O (water) → N (ammonia) + O=C(O)C1(O)CCC1F: hydrolysis of the C(=O)-N bond, 0.131, 0.147, -2.5
NC(=O)C1(O)CCC1F + [H][H] (hydrogen) → NC(=O)C(O)CCCF: opening of the four-membered ring with hydrogen, -1.220, -0.896, 15.1
CN(C)c1ccc(OS(C)(=O)=O)o1 + ClCl (chlorine) → CN(C)c1cc(Cl)c(OS(C)(=O)=O)o1 + Cl (hydrogen chloride): chlorination of the aromatic ring, -1.135, -1.108, 18.7
CN(C)c1ccc(OS(C)(=O)=O)o1 + O[N+](=O)[O-] (nitric acid) → CN(C)c1cc([N+](=O)[O-])c(OS(C)(=O)=O)o1 + O (water): nitration of the aromatic ring with nitric acid, -1.189, -1.121, 19.0
CN(C)c1ccc(OS(C)(=O)=O)o1 + ClCl (chlorine) → CN(C)c1ccc(OS(=O)(=O)CCl)o1 + Cl (hydrogen chloride): chlorination of a saturated carbon, -0.923, -0.881, 14.9
CN(C)c1ccc(OS(C)(=O)=O)o1 + ClCl (chlorine) → CN(C)c1oc(OS(C)(=O)=O)cc1Cl + Cl (hydrogen chloride): chlorination of the aromatic ring, -1.034, -1.014, 17.1